# Proton affinities of Cc1ccccc1C(N)=O (computed, gas phase, 298.15 K, from a machine-learned potential, ±0.02 eV)

ion formed,atom,proton affinity (eV)
Cc1ccccc1C(N)=[OH+],O,9.288